## Conformers (computed, gas phase, atoms numbered as in the SMILES, hydrogens last, ±0.4 kJ/mol)

### CC[C@H]1CN[C@H]2[C@H]1CC[C@H](NC(=O)c1ccnnn1)[C@@H]2P(C)C

| conformer | shape | relative energy (kJ/mol) |
| --- | --- | --- |
| 1 | C1-C2-C3-C4 65°; C9-C10-N11-C12 87°; C10-N11-C12-O13 1°; N11-C12-C14-C15 -178°; C10-C20-P21-C22 147°; N5 on C6 equatorial; C3 on C7 equatorial; N11 on C10 axial; P21 on C20 equatorial | 0.0 |
| 2 | C1-C2-C3-C4 -57°; C9-C10-N11-C12 82°; C10-N11-C12-O13 1°; N11-C12-C14-C15 -180°; C10-C20-P21-C22 -100°; N5 on C6 equatorial; C3 on C7 equatorial; N11 on C10 axial; P21 on C20 equatorial | 14.2 |
| 3 | C1-C2-C3-C4 -57°; C9-C10-N11-C12 87°; C10-N11-C12-O13 -1°; N11-C12-C14-C15 -178°; C10-C20-P21-C22 156°; N5 on C6 equatorial; C3 on C7 equatorial; N11 on C10 axial; P21 on C20 equatorial | 14.2 |
| 4 | C1-C2-C3-C4 -57°; C9-C10-N11-C12 86°; C10-N11-C12-O13 4°; N11-C12-C14-C15 -179°; C10-C20-P21-C22 35°; N5 on C6 equatorial; C3 on C7 equatorial; N11 on C10 axial; P21 on C20 equatorial | 16.6 |
| 5 | C1-C2-C3-C4 63°; C9-C10-N11-C12 154°; C10-N11-C12-O13 1°; N11-C12-C14-C15 180°; C10-C20-P21-C22 -172° | 25.1 |

### CC[C@H]1CN[C@H]2[C@H]1CC[C@@H](NC(=O)c1ccnnn1)[C@@H]2P(C)C

| conformer | shape | relative energy (kJ/mol) |
| --- | --- | --- |
| 1 | C1-C2-C3-C4 67°; C9-C10-N11-C12 -81°; C10-N11-C12-O13 3°; N11-C12-C14-C15 179°; C10-C20-P21-C22 165°; N5 on C6 equatorial; C3 on C7 equatorial; N11 on C10 equatorial; P21 on C20 equatorial | 0.0 |
| 2 | C1-C2-C3-C4 66°; C9-C10-N11-C12 -81°; C10-N11-C12-O13 -3°; N11-C12-C14-C15 179°; C10-C20-P21-C22 66°; N5 on C6 equatorial; C3 on C7 equatorial; N11 on C10 equatorial; P21 on C20 equatorial | 5.6 |
| 3 | C1-C2-C3-C4 162°; C9-C10-N11-C12 68°; C10-N11-C12-O13 -5°; N11-C12-C14-C15 179°; C10-C20-P21-C22 160°; N5 on C6 equatorial; C3 on C7 equatorial; N11 on C10 equatorial; P21 on C20 equatorial | 6.9 |
| 4 | C1-C2-C3-C4 -56°; C9-C10-N11-C12 -83°; C10-N11-C12-O13 3°; N11-C12-C14-C15 178°; C10-C20-P21-C22 167°; N5 on C6 equatorial; C3 on C7 equatorial; N11 on C10 equatorial; P21 on C20 equatorial | 8.2 |
| 5 | C1-C2-C3-C4 163°; C9-C10-N11-C12 -89°; C10-N11-C12-O13 -3°; N11-C12-C14-C15 180°; C10-C20-P21-C22 -36°; N5 on C6 equatorial; C3 on C7 equatorial; N11 on C10 equatorial; P21 on C20 equatorial | 13.7 |